Heats of reaction, calculated (gas phase, 298.15 K, machine-learned potential, ±0.6 kcal/mol):

{"reaction": "O=C1CCC([N+](=O)[O-])O1 + 3 hydrogen ([H][H]) ⇌ NC1CCC(=O)O1 + 2 water (O)", "type": "reduction of the nitro group with hydrogen", "reaction_enthalpy_kcal_per_mol": -111.7}
{"reaction": "O=C1CCC([N+](=O)[O-])O1 + chlorine (ClCl) ⇌ O=C1CC(Cl)C([N+](=O)[O-])O1 + hydrogen chloride (Cl)", "type": "chlorination of a saturated carbon", "reaction_enthalpy_kcal_per_mol": -25.9}
{"reaction": "O=C1CCC([N+](=O)[O-])O1 + chlorine (ClCl) ⇌ O=C1CCC(Cl)([N+](=O)[O-])O1 + hydrogen chloride (Cl)", "type": "chlorination of a saturated carbon", "reaction_enthalpy_kcal_per_mol": -24.0}
{"reaction": "C#CCC(C=O)COC + methane (C) ⇌ C#CCC(C)COC + formaldehyde (C=O)", "type": "exchange of groups with methane", "reaction_enthalpy_kcal_per_mol": 9.7}
{"reaction": "C#CCC(C=O)COC + chlorine (ClCl) ⇌ C#CCC(C=O)COCCl + hydrogen chloride (Cl)", "type": "chlorination of a saturated carbon", "reaction_enthalpy_kcal_per_mol": -32.1}
{"reaction": "C#CCC(C=O)COC + water (O) ⇌ C#CCC(COC)C(O)O", "type": "hydration of the carbonyl group", "reaction_enthalpy_kcal_per_mol": -9.7}
{"reaction": "C#CCC(C=O)COC + hydrogen peroxide (OO) ⇌ C#CCC(COC)C(=O)O + water (O)", "type": "oxidation of the C(=O)-H group with hydrogen peroxide", "reaction_enthalpy_kcal_per_mol": -88.2}
{"reaction": "NCC=CC=CC=O + hydroxylamine (NO) ⇌ NCC=CC=CC=NO + water (O)", "type": "oxime formation", "reaction_enthalpy_kcal_per_mol": -12.0}
{"reaction": "NCC=CC=CC=O + water (O) ⇌ NCC=CCC(O)C=O", "type": "addition of water to the C=C bond", "reaction_enthalpy_kcal_per_mol": -3.7}
{"reaction": "NCC=CC=CC=O + methylamine (CN) ⇌ CN=CC=CC=CCN + water (O)", "type": "imine formation with methylamine", "reaction_enthalpy_kcal_per_mol": -5.4}
{"reaction": "NCC=CC=CC=O + bromine (BrBr) ⇌ NCC=CC(Br)C(Br)C=O", "type": "addition of bromine to the C=C bond", "reaction_enthalpy_kcal_per_mol": -17.4}